**Computed enthalpies of isomers of C10H16N4S3 (gas phase, 298.15 K, machine-learned potential, ±1.1 kJ/mol)**

| isomer | ΔH relative to the lowest isomer listed (kJ/mol) |
| --- | --- |
| CN(CS[C@@H]1CCCC[C@H]2S[C@@H]12)c1nnns1 | 0 |
| CN(CS[C@@H]1CCCC[C@@H]2S[C@H]21)c1nnns1 | 38 |
| CN(CS[C@@H]1CCCC[C@H]2S[C@H]12)c1nnns1 | 44 |
| CN(CS[C@@H]1CCCC[C@@H]2S[C@@H]21)c1nnns1 | 1 |